Calculated reaction enthalpies from bond strengths (isolated molecules, 298.15 K, bond dissociation enthalpies in kJ/mol, from a machine-learned potential, ±2 kJ/mol)

N#Cc1ccc(Cl)cc1 + chloromethane, CCl → Cc1cc(Cl)ccc1C#N + hydrogen chloride, Cl; broken C-H in N#Cc1ccc(Cl)cc1 480.2, C-Cl in chloromethane, CCl 349.7; formed C-C in Cc1cc(Cl)ccc1C#N 446.7, H-Cl in hydrogen chloride, Cl 431.1; ΔH 829.9 - 877.8 = -47.9 kJ/mol